Bond lengths and angles (calculated, gas phase, atoms numbered as in the SMILES, hydrogens last):

**ONc1cncc(OC[C@@H]2CCCOC[C@@H]3CCC[C@@H]32)n1**

bond     length (Å)
O1-N2    1.416
N2-C3    1.400
C3:C4    1.387
C4:N5    1.339
N5:C6    1.321
C6:C7    1.405
C7-O8    1.341
O8-C9    1.434
C9-C10   1.526
C10-C11  1.545
C11-C12  1.528
C12-C13  1.520
C13-O14  1.415
O14-C15  1.417
C15-C16  1.519
C16-C17  1.551
C17-C18  1.538
C18-C19  1.526
C19-C20  1.530
C7:N21   1.318
N21:C3   1.337
C20-C10  1.532
C20-C16  1.545
O1-H22   0.960
N2-H23   1.012
C4-H24   1.077
C6-H25   1.080
C9-H26   1.089
C9-H27   1.089
C10-H28  1.090
C11-H29  1.091
C11-H30  1.094
C12-H31  1.093
C12-H32  1.093
C13-H33  1.095
C13-H34  1.090
C15-H35  1.094
C15-H36  1.095
C16-H37  1.091
C17-H38  1.088
C17-H39  1.093
C18-H40  1.091
C18-H41  1.089
C19-H42  1.090
C19-H43  1.093
C20-H44  1.095

angle       value (degrees)
O1-N2-C3    112.1
N2-C3-C4    123.4
N2-C3-N21   113.9
C4-C3-N21   122.5
C3-C4-N5    120.3
C4-N5-C6    117.9
N5-C6-C7    120.8
C6-C7-O8    117.0
C6-C7-N21   122.2
O8-C7-N21   120.8
C7-O8-C9    117.3
O8-C9-C10   113.0
C9-C10-C11  107.2
C9-C10-C20  110.3

**ONc1cncc(OC[C@@H]2CCCOC[C@@H]3CCC[C@H]32)n1**

bond     length (Å)
O1-N2    1.416
N2-C3    1.400
C3:C4    1.387
C4:N5    1.340
N5:C6    1.321
C6:C7    1.405
C7-O8    1.339
O8-C9    1.435
C9-C10   1.519
C10-C11  1.541
C11-C12  1.527
C12-C13  1.523
C13-O14  1.417
O14-C15  1.413
C15-C16  1.522
C16-C17  1.550
C17-C18  1.531
C18-C19  1.522
C19-C20  1.534
C7:N21   1.318
N21:C3   1.338
C20-C10  1.542
C20-C16  1.546
O1-H22   0.960
N2-H23   1.012
C4-H24   1.077
C6-H25   1.081
C9-H26   1.091
C9-H27   1.089
C10-H28  1.098
C11-H29  1.093
C11-H30  1.089
C12-H31  1.094
C12-H32  1.091
C13-H33  1.090
C13-H34  1.093
C15-H35  1.091
C15-H36  1.098
C16-H37  1.092
C17-H38  1.090
C17-H39  1.091
C18-H40  1.092
C18-H41  1.089
C19-H42  1.089
C19-H43  1.095
C20-H44  1.095

angle       value (degrees)
O1-N2-C3    112.0
N2-C3-C4    123.3
N2-C3-N21   114.0
C4-C3-N21   122.5
C3-C4-N5    120.4
C4-N5-C6    117.9
N5-C6-C7    120.7
C6-C7-O8    117.2
C6-C7-N21   122.4
O8-C7-N21   120.4
C7-O8-C9    116.8
O8-C9-C10   107.2
C9-C10-C11  108.5
C9-C10-C20  111.2